Computed bond dissociation enthalpy by substituent (gas phase, 298.15 K, from a machine-learned potential, ±0.02 eV)

| substituent | molecule | product | bond dissociation enthalpy (eV) |
| --- | --- | --- | --- |
| methylthio | CSC(NC(=O)c1ccccc1)C1CC1 | CSC(NC(=O)c1cc[c]cc1)C1CC1 + [H] | 4.889 |
| carbamoyl | NC(=O)C(NC(=O)c1ccccc1)C1CC1 | NC(=O)C(NC(=O)c1cc[c]cc1)C1CC1 + [H] | 4.892 |
| methoxycarbonyl | COC(=O)C(NC(=O)c1ccccc1)C1CC1 | COC(=O)C(NC(=O)c1cc[c]cc1)C1CC1 + [H] | 4.894 |
| mercapto | O=C(NC(S)C1CC1)c1ccccc1 | O=C(NC(S)C1CC1)c1cc[c]cc1 + [H] | 4.895 |
| methoxy | COC(NC(=O)c1ccccc1)C1CC1 | COC(NC(=O)c1cc[c]cc1)C1CC1 + [H] | 4.895 |
| trifluoromethyl | O=C(NC(C1CC1)C(F)(F)F)c1ccccc1 | O=C(NC(C1CC1)C(F)(F)F)c1cc[c]cc1 + [H] | 4.897 |
| methylsulfonyl | CS(=O)(=O)C(NC(=O)c1ccccc1)C1CC1 | CS(=O)(=O)C(NC(=O)c1cc[c]cc1)C1CC1 + [H] | 4.900 |
| carboxy | O=C(NC(C(=O)O)C1CC1)c1ccccc1 | O=C(NC(C(=O)O)C1CC1)c1cc[c]cc1 + [H] | 4.907 |

| substituent | molecule | product | bond dissociation enthalpy (eV) |
| --- | --- | --- | --- |
| H | C#CCCCCC | C#C[CH2] + [CH2]CCC | 3.403 |
| mercapto | C#CCCCCCS | C#C[CH2] + [CH2]CCCS | 3.406 |
| phenyl | C#CCCCCCc1ccccc1 | C#C[CH2] + [CH2]CCCc1ccccc1 | 3.406 |
| isopropyl | C#CCCCCCC(C)C | C#C[CH2] + [CH2]CCCC(C)C | 3.406 |
| dimethylamino | C#CCCCCCN(C)C | C#C[CH2] + [CH2]CCCN(C)C | 3.407 |
| ethynyl | C#CCCCCCC#C | C#C[CH2] + C#CCCC[CH2] | 3.408 |
| vinyl | C#CCCCCCC=C | C#C[CH2] + [CH2]CCCC=C | 3.408 |
| cyclopropyl | C#CCCCCCC1CC1 | C#C[CH2] + [CH2]CCCC1CC1 | 3.409 |

| substituent | molecule | product | bond dissociation enthalpy (eV) |
| --- | --- | --- | --- |
| methoxy | COCC(C)=O | [CH2]C(=O)COC + [H] | 4.146 |
| bromo | CC(=O)CBr | [CH2]C(=O)CBr + [H] | 4.159 |
| phenoxy | CC(=O)COc1ccccc1 | [CH2]C(=O)COc1ccccc1 + [H] | 4.161 |
| 4-methylphenyl | CC(=O)Cc1ccc(C)cc1 | [CH2]C(=O)Cc1ccc(C)cc1 + [H] | 4.175 |
| fluoromethyl | CC(=O)CCF | [CH2]C(=O)CCF + [H] | 4.178 |
| propargyl | C#CCCC(C)=O | C#CCCC([CH2])=O + [H] | 4.180 |
| aminomethyl | CC(=O)CCN | [CH2]C(=O)CCN + [H] | 4.182 |
| 2-oxopropyl | CC(=O)CCC(C)=O | [CH2]C(=O)CCC(C)=O + [H] | 4.191 |